Electron affinities of radicals (calculated, isolated molecules, 298.15 K, ±0.02 eV):

radical: anion | electron affinity (eV)
- CSc1cocc1C([NH])=O: CSc1cocc1C([NH-])=O | 3.138